**Calculated vibrations (isolated molecules, harmonic)**

C=C/C=C(\F)C(=O)CF, C6H6F2O

Vibrational wavenumbers, cm⁻¹: 46, 107, 116, 135, 193, 221, 303, 336, 389, 425, 518, 597, 687, 738, 850, 911, 939, 948, 1014, 1022, 1026, 1140, 1209, 1236, 1277, 1314, 1341, 1427, 1462, 1481, 1649, 1694, 1781, 3054, 3104, 3153, 3188, 3200, 3251
Zero-point energy: 284.0 kJ/mol
Entropy at 298.15 K (vibrations below 60 cm^-1 counted as 60): 398.0 J/(mol K)
Rotational constants (GHz): 4.514, 0.750, 0.646

C#CCC(=O)[C@@H]1C[C@@H](O)[C@@H](OC)C[C@H](S(C)(=O)=O)[C@H](S)[C@H]1CN, C15H25NO5S2

Vibrational wavenumbers, cm⁻¹: 29, 38, 46, 54, 60, 81, 83, 103, 120, 134, 135, 165, 172, 175, 188, 192, 201, 209, 224, 244, 263, 282, 297, 300, 317, 321, 325, 334, 339, 349, 364, 366, 385, 395, 410, 478, 499, 509, 543, 567, 592, 600, 619, 651, 658, 660, 733, 762, 766, 797, 818, 834, 849, 884, 899, 907, 929, 943, 961, 978, 983, 988, 998, 1013, 1017, 1061, 1082, 1102, 1108, 1122, 1135, 1153, 1162, 1166, 1179, 1184, 1192, 1214, 1224, 1228, 1235, 1241, 1274, 1276, 1299, 1304, 1330, 1340, 1352, 1355, 1358, 1362, 1363, 1374, 1378, 1393, 1410, 1423, 1427, 1442, 1446, 1453, 1466, 1471, 1480, 1480, 1491, 1505, 1522, 1524, 1671, 1773, 2188, 2695, 2987, 3000, 3009, 3011, 3019, 3034, 3042, 3053, 3070, 3070, 3079, 3083, 3084, 3088, 3097, 3104, 3126, 3140, 3161, 3169, 3464, 3497, 3588, 3833
Zero-point energy: 1042.9 kJ/mol
Entropy at 298.15 K (vibrations below 60 cm^-1 counted as 60): 706.7 J/(mol K)
Rotational constants (GHz): 0.302, 0.166, 0.139

C#CCC(=O)[C@@H]1C[C@H](O)[C@@H](OC)C[C@@H](S(C)(=O)=O)[C@@H](S)[C@@H]1CN, C15H25NO5S2

Vibrational wavenumbers, cm⁻¹: 14, 35, 40, 47, 65, 76, 83, 92, 107, 114, 136, 141, 149, 169, 177, 189, 204, 217, 225, 236, 269, 277, 288, 289, 299, 305, 314, 321, 342, 354, 372, 411, 451, 461, 467, 479, 488, 501, 523, 536, 541, 586, 602, 642, 652, 666, 701, 736, 762, 792, 810, 838, 855, 884, 908, 918, 948, 968, 973, 982, 985, 992, 1012, 1029, 1066, 1079, 1087, 1093, 1109, 1120, 1135, 1147, 1152, 1166, 1175, 1179, 1189, 1212, 1218, 1228, 1246, 1249, 1259, 1283, 1302, 1305, 1308, 1314, 1340, 1352, 1353, 1356, 1360, 1366, 1381, 1393, 1399, 1412, 1419, 1436, 1452, 1457, 1461, 1465, 1486, 1493, 1504, 1510, 1516, 1519, 1661, 1766, 2179, 2697, 2976, 3012, 3015, 3023, 3037, 3041, 3044, 3047, 3059, 3063, 3068, 3075, 3085, 3103, 3107, 3115, 3117, 3148, 3166, 3173, 3459, 3497, 3582, 3793
Zero-point energy: 1042.0 kJ/mol
Entropy at 298.15 K (vibrations below 60 cm^-1 counted as 60): 711.9 J/(mol K)
Rotational constants (GHz): 0.275, 0.194, 0.147

C[S@@](=O)C[C@@H](C#N)CF, C5H8FNOS

Vibrational wavenumbers, cm⁻¹: 43, 63, 98, 116, 194, 204, 215, 264, 313, 371, 381, 421, 534, 661, 705, 732, 803, 909, 948, 952, 982, 1045, 1104, 1113, 1137, 1181, 1256, 1280, 1336, 1350, 1365, 1424, 1449, 1458, 1476, 1521, 2297, 3044, 3058, 3063, 3077, 3134, 3137, 3151, 3162
Zero-point energy: 338.1 kJ/mol
Entropy at 298.15 K (vibrations below 60 cm^-1 counted as 60): 423.5 J/(mol K)
Rotational constants (GHz): 2.228, 0.814, 0.731

C[S@@](=O)C[C@H](C#N)CF, C5H8FNOS

Vibrational wavenumbers, cm⁻¹: 46, 73, 92, 107, 185, 195, 212, 281, 294, 366, 379, 413, 571, 639, 702, 753, 798, 897, 950, 951, 984, 1038, 1109, 1117, 1139, 1182, 1250, 1282, 1330, 1340, 1378, 1424, 1447, 1457, 1476, 1519, 2297, 3044, 3047, 3053, 3071, 3131, 3133, 3150, 3161
Zero-point energy: 337.7 kJ/mol
Entropy at 298.15 K (vibrations below 60 cm^-1 counted as 60): 424.6 J/(mol K)
Rotational constants (GHz): 2.132, 0.823, 0.715

O=C(O)Cc1cc(C2CCC2)[nH]n1, C9H12N2O2

Vibrational wavenumbers, cm⁻¹: 4, 30, 70, 91, 109, 160, 214, 274, 356, 360, 406, 426, 526, 550, 569, 659, 682, 703, 723, 766, 790, 802, 821, 880, 888, 924, 939, 950, 959, 1010, 1019, 1043, 1062, 1125, 1158, 1187, 1208, 1222, 1243, 1251, 1259, 1263, 1280, 1282, 1284, 1316, 1397, 1435, 1449, 1464, 1485, 1494, 1508, 1513, 1526, 1610, 1832, 3050, 3051, 3067, 3071, 3074, 3125, 3130, 3143, 3143, 3262, 3533, 3674
Zero-point energy: 543.6 kJ/mol
Entropy at 298.15 K (vibrations below 60 cm^-1 counted as 60): 454.6 J/(mol K)
Rotational constants (GHz): 2.487, 0.332, 0.317